Deprotonation enthalpies of O=C(OCS)C(O)F, computed (gas phase, 298.15 K, ±1.9 kJ/mol)

ion formed	atom	deprotonation enthalpy (kJ/mol)
O=C(OC[S-])C(O)F	S	1412
O=C(OCS)C([O-])F	O	1435
O=C(OCS)[C-](O)F	C	1541